# Reaction thermochemistry (calculated, isolated molecules, 298.15 K, from a machine-learned potential, ±0.6 kcal/mol)

{"reaction": "C[Si](C)(C)c1ccon1 + O[N+](=O)[O-] (nitric acid) -> C[Si](C)(C)c1nocc1[N+](=O)[O-] + O (water)", "type": "nitration of the aromatic ring with nitric acid", "delta_h_kcal_per_mol": -26.9, "delta_g_kcal_per_mol": -24.9, "log10_k": 18.3}
{"reaction": "C[Si](C)(C)c1ccon1 + ClCl (chlorine) -> C[Si](C)(C)c1nocc1Cl + Cl (hydrogen chloride)", "type": "chlorination of the aromatic ring", "delta_h_kcal_per_mol": -25.8, "delta_g_kcal_per_mol": -25.0, "log10_k": 18.4}
{"reaction": "Cc1cc(-c2ccncc2)no1 + ClCl (chlorine) -> Cc1cc(-c2ccncc2Cl)no1 + Cl (hydrogen chloride)", "type": "chlorination of the aromatic ring", "delta_h_kcal_per_mol": -26.8, "delta_g_kcal_per_mol": -26.2, "log10_k": 19.2}
{"reaction": "Cc1cc(-c2ccncc2)no1 + ClCl (chlorine) -> Cc1onc(-c2ccncc2)c1Cl + Cl (hydrogen chloride)", "type": "chlorination of the aromatic ring", "delta_h_kcal_per_mol": -24.6, "delta_g_kcal_per_mol": -24.1, "log10_k": 17.7}
{"reaction": "Cc1cc(C(N)=O)no1 + O (water) -> Cc1cc(C(=O)O)no1 + N (ammonia)", "type": "hydrolysis of the C(=O)-N bond", "delta_h_kcal_per_mol": 5.2, "delta_g_kcal_per_mol": 5.7, "log10_k": -4.2}
{"reaction": "Cc1cc(C2CCC2)no1 + [H][H] (hydrogen) -> CCC(C)c1cc(C)on1", "type": "opening of the four-membered ring with hydrogen", "delta_h_kcal_per_mol": -35.7, "delta_g_kcal_per_mol": -28.4, "log10_k": 20.8}
{"reaction": "Cc1cc(C2CCC2)no1 + [H][H] (hydrogen) -> CCCCc1cc(C)on1", "type": "opening of the four-membered ring with hydrogen", "delta_h_kcal_per_mol": -34.2, "delta_g_kcal_per_mol": -27.0, "log10_k": 19.8}